## Reaction thermochemistry (computed, gas phase, 298.15 K, ±0.4 to 1.1 kcal/mol)

reaction: ΔH (kcal/mol); ΔG (kcal/mol); log10 K
C#CCC=CCCO + hydrogen, [H][H] = C=CCC=CCCO: -40.3; -31.3; 23.0
C#CCC=CCCO + hydrogen chloride, Cl = C#CCCC(Cl)CCO: -15.5; -4.3; 3.2
C#CCC=CCCO + hydrogen chloride, Cl = C#CCC(Cl)CCCO: -14.8; -3.9; 2.8
C#CCC=CCCO = C#CCC=CC=C + water, O: 5.6; -5.5; 4.0
C=CN1CCOC(C#N)C1 + chlorine, ClCl = C=CN1CC(C#N)OCC1Cl + hydrogen chloride, Cl: -32.4; -31.7; 23.2
C=CN1CCOC(C#N)C1 + chlorine, ClCl = C=CN1CCOC(Cl)(C#N)C1 + hydrogen chloride, Cl: -27.4; -26.7; 19.6
C=CN1CCOC(C#N)C1 + hydrogen chloride, Cl = N#CC1CN(CCCl)CCO1: -9.5; 0.6; -0.5
C=CN1CCOC(C#N)C1 + hydrogen bromide, Br = CC(Br)N1CCOC(C#N)C1: -20.5; -9.8; 7.2
NNC1(N)CNCC1Br + chlorine, ClCl = NNC1(N)CNC(Cl)C1Br + hydrogen chloride, Cl: -31.2; -30.6; 22.5
NNC1(N)CNCC1Br + chlorine, ClCl = NNC1(N)CNCC1(Cl)Br + hydrogen chloride, Cl: -26.4; -25.5; 18.7
NNC1(N)CNCC1Br = NNC1(N)C=CNC1 + hydrogen bromide, Br: 14.4; 2.9; -2.1
NNC1(N)CNCC1Br + ammonia, N = NNC1(N)CNCC1N + hydrogen bromide, Br: 6.7; 7.0; -5.1
C=Cc1cnc(N(C)C)nc1 + chlorine, ClCl = C=Cc1cnc(N(C)C)nc1Cl + hydrogen chloride, Cl: -31.4; -30.8; 22.6
C=Cc1cnc(N(C)C)nc1 + hydrogen, [H][H] = CCc1cnc(N(C)C)nc1: -27.9; -19.1; 14.0
C=Cc1cnc(N(C)C)nc1 + water, O = CN(C)c1ncc(CCO)cn1: -6.9; 4.5; -3.3
C=Cc1cnc(N(C)C)nc1 + nitric acid, O[N+](=O)[O-] = C=Cc1cnc(N(C)C)nc1[N+](=O)[O-] + water, O: -26.6; -25.4; 18.6
CC(F)CCC(N)=O + chlorine, ClCl = CC(F)(Cl)CCC(N)=O + hydrogen chloride, Cl: -31.9; -31.4; 23.0
CC(F)CCC(N)=O + chlorine, ClCl = NC(=O)CCC(F)CCl + hydrogen chloride, Cl: -26.5; -25.5; 18.7
CC(F)CCC(N)=O + water, O = CC(F)CCC(=O)O + ammonia, N: 0.9; 1.7; -1.2
CC(F)CCC(N)=O + methane, C = CC(C)F + CCC(N)=O: 3.8; 1.4; -1.0
O=C(NC=NC1CCCCCC1)C(F)(F)c1nnon1 + hydrogen, [H][H] = O=C(NCNC1CCCCCC1)C(F)(F)c1nnon1: -17.0; -7.7; 5.6
O=C(NC=NC1CCCCCC1)C(F)(F)c1nnon1 + methane, C = CC(=O)NC=NC1CCCCCC1 + FC(F)c1nnon1: -1.4; -5.5; 4.0
O=C(NC=NC1CCCCCC1)C(F)(F)c1nnon1 + chlorine, ClCl = O=C(NC=NC1CCCCCC1Cl)C(F)(F)c1nnon1 + hydrogen chloride, Cl: -30.5; -29.6; 21.7
O=C(NC=NC1CCCCCC1)C(F)(F)c1nnon1 + water, O = NC=NC1CCCCCC1 + O=C(O)C(F)(F)c1nnon1: 6.6; 3.9; -2.9
CCC=NO + methane, C = ethane, CC + CC=NO: 2.2; 1.5; -1.1
CCC=NO + hydrogen, [H][H] = CCCNO: -13.6; -5.0; 3.7
CCC=NO + methane, C = C=NO + propane, CCC: 6.9; 5.8; -4.2
CCC=NO + chlorine, ClCl = CC(Cl)C=NO + hydrogen chloride, Cl: -29.5; -28.9; 21.2
C=C(C=CC(C)=O)c1ccc(N)cc1 + hydrogen bromide, Br = CC(=O)C=CC(CBr)c1ccc(N)cc1: -10.6; 0.1; -0.1
C=C(C=CC(C)=O)c1ccc(N)cc1 + nitric acid, O[N+](=O)[O-] = C=C(C=CC(C)=O)c1ccc(N)c([N+](=O)[O-])c1 + water, O: -32.2; -30.1; 22.1
C=C(C=CC(C)=O)c1ccc(N)cc1 + methylamine, CN = C=C(C=CC(C)=NC)c1ccc(N)cc1 + water, O: -0.2; 1.5; -1.1
C=C(C=CC(C)=O)c1ccc(N)cc1 + water, O = CC(=O)C=CC(CO)c1ccc(N)cc1: -2.8; 8.5; -6.2